Computed positions (Å), relaxed molecules. Atoms in the order of the SMILES, hydrogens last

atom x y z
C1 -3.499 2.216 -1.030
C2 -2.123 1.734 -0.669
C3 -1.835 1.297 0.623
C4 -0.555 0.875 0.971
C5 0.469 0.886 0.028
C6 1.856 0.398 0.379
C7 2.073 -0.980 -0.180
O8 2.857 -1.228 -1.072
C9 1.224 -2.141 0.349
O10 1.503 -3.298 -0.391
C11 1.495 -2.380 1.839
O12 1.248 -1.564 2.685
O13 2.023 -3.571 2.103
C14 0.187 1.314 -1.267
C15 -1.093 1.733 -1.609
H16 -4.258 1.720 -0.429
H17 -3.589 3.290 -0.858
H18 -3.716 2.030 -2.080
H19 -2.619 1.284 1.368
H20 -0.351 0.527 1.975
H21 2.622 1.045 -0.044
H22 1.964 0.355 1.462
H23 0.172 -1.862 0.262
H24 2.181 -3.028 -1.034
H25 2.088 -4.033 1.250
H26 0.973 1.319 -2.013
H27 -1.295 2.062 -2.620

SMILES: Cc1ccc(CC(=O)[C@@H](O)C(=O)O)cc1


atom x y z
O1 -0.493 -0.665 1.202
C2 0.023 -0.879 0.115
C3 0.361 0.141 -0.890
C4 0.186 1.470 -0.831
C5 -0.452 2.327 0.221
O6 -1.449 1.793 0.971
Cl7 0.963 2.910 1.243
C8 0.383 -2.298 -0.247
O9 0.061 -3.195 0.768
H10 0.858 -0.251 -1.770
H11 0.580 2.046 -1.660
H12 -0.826 3.241 -0.230
H13 -1.170 0.910 1.274
H14 1.455 -2.327 -0.470
H15 -0.144 -2.549 -1.175
H16 -0.333 -2.671 1.477

SMILES: O=C(/C=C\[C@@H](O)Cl)CO


atom x y z
C1 -1.810 3.342 0.415
C2 -1.407 2.066 0.360
C3 -0.023 1.691 0.143
C4 0.468 0.434 0.066
C5 -0.313 -0.782 0.185
C6 0.162 -2.038 0.103
C7 1.576 -2.446 -0.155
O8 1.680 -3.222 -1.345
H9 -1.107 4.157 0.300
H10 -2.847 3.597 0.575
H11 -2.142 1.281 0.481
H12 0.674 2.514 0.030
H13 1.531 0.331 -0.101
H14 -1.375 -0.669 0.356
H15 -0.538 -2.860 0.198
H16 2.247 -1.587 -0.196
H17 1.927 -3.101 0.642
H18 1.294 -2.709 -2.058

SMILES: C=C/C=C\C=C/CO


atom x y z
C1 -1.293 1.401 0.153
C2 0.044 0.719 -0.061
C3 -0.030 -0.788 0.063
C4 1.259 -1.543 -0.139
O5 -1.069 -1.359 0.316
H6 -1.693 1.164 1.137
H7 -2.021 1.064 -0.581
H8 -1.191 2.481 0.072
H9 0.456 0.949 -1.046
H10 0.790 1.070 0.656
H11 2.000 -1.218 0.591
H12 1.082 -2.609 -0.034
H13 1.666 -1.331 -1.128

SMILES: CCC(C)=O